Conformers of C#C[C@H]1CC[C@@H](C#CC)CC1, computed (isolated molecules, atoms numbered as in the SMILES, hydrogens last, ±0.1 kcal/mol)

| conformer | shape | relative energy (kcal/mol) |
| --- | --- | --- |
| 1 | C2 on C3 axial; C7 on C6 equatorial | 0.00 |
| 2 | differs in other angles | 6.06 |
| 3 | differs in other angles | 6.12 |